Reaction energies, computed (gas phase, 298.15 K, machine-learned potential, ±0.6 kcal/mol):

reaction	type	heat of reaction (kcal/mol)	Gibbs energy of reaction (kcal/mol)
NCOCC(N)Cl + hydrogen chloride, Cl -> NCCOCN + chlorine, ClCl	reverse of the chlorination of a saturated carbon	33.1	32.4
NCOC(Cl)CN + hydrogen chloride, Cl -> NCCOCN + chlorine, ClCl	reverse of the chlorination of a saturated carbon	35.2	34.5
CCOCN + methylamine, CN -> NCCOCN + methane, C	reverse of the exchange of groups with methane	-5.1	-3.1
ethylamine, CCN + COCN -> NCCOCN + methane, C	reverse of the exchange of groups with methane	-6.2	-4.3
CBC1CO1 + methyloxirane, CC1CO1 -> B(CC1CO1)C1CO1 + methane, C	reverse of the exchange of groups with methane	-1.3	1.0
OCC(O)BCC1CO1 -> B(CC1CO1)C1CO1 + water, O	reverse of the opening of the epoxide with water	19.5	9.4
ClC1OC1CBC1CO1 + hydrogen chloride, Cl -> B(CC1CO1)C1CO1 + chlorine, ClCl	reverse of the chlorination of a saturated carbon	30.3	29.9
OCC(O)CBC1CO1 -> B(CC1CO1)C1CO1 + water, O	reverse of the opening of the epoxide with water	22.0	11.7
C[N+](C)([O-])CCCC(N)=O -> C[N+](C)([O-])CCCC#N + water, O	reverse of the addition of water to the C≡N bond	21.8	9.4
C[N+](C)([O-])C(Cl)CCC#N + hydrogen chloride, Cl -> C[N+](C)([O-])CCCC#N + chlorine, ClCl	reverse of the chlorination of a saturated carbon	28.6	28.0
CCCC#N + C[N+](C)(C)[O-] -> C[N+](C)([O-])CCCC#N + methane, C	reverse of the exchange of groups with methane	-4.7	-2.9
acetonitrile, CC#N + CCC[N+](C)(C)[O-] -> C[N+](C)([O-])CCCC#N + methane, C	reverse of the exchange of groups with methane	-3.1	-1.5
ethane, CC + N#CCCON=O -> CC(CC#N)ON=O + methane, C	reverse of the exchange of groups with methane	-7.2	-6.1
acetonitrile, CC#N + CC(C)ON=O -> CC(CC#N)ON=O + methane, C	reverse of the exchange of groups with methane	-0.1	1.0
CC(O)CC#N + O=NO -> CC(CC#N)ON=O + water, O	reverse of the hydrolysis of the nitrite	-3.4	-2.7
N#CCC(CCl)ON=O + hydrogen chloride, Cl -> CC(CC#N)ON=O + chlorine, ClCl	reverse of the chlorination of a saturated carbon	25.8	25.2
CCOO + N-methylacetamide, CNC(C)=O -> CC(=O)NCCOO + methane, C	reverse of the exchange of groups with methane	-9.5	-4.6
CC(=O)NCCO + water, O -> CC(=O)NCCOO + hydrogen, [H][H]	reverse of the reduction of the hydroperoxide with hydrogen	72.2	75.5
CCNC(C)=O + methyl hydroperoxide, COO -> CC(=O)NCCOO + methane, C	reverse of the exchange of groups with methane	-10.6	-6.3
CC(=O)NCCO + dimethyl sulfoxide, CS(C)=O -> CC(=O)NCCOO + dimethyl sulfide, CSC	reverse of the oxidation of dimethyl sulfide by the hydroperoxide	41.7	42.4
CCC(CO)C(=O)O -> O=C(O)C1CCC1O + hydrogen, [H][H]	reverse of the opening of the four-membered ring with hydrogen	30.7	23.7
CC1CCC1O + formic acid, O=CO -> O=C(O)C1CCC1O + methane, C	reverse of the exchange of groups with methane	-10.3	-7.8
CCC(O)CC(=O)O -> O=C(O)C1CCC1O + hydrogen, [H][H]	reverse of the opening of the four-membered ring with hydrogen	34.7	27.7
CNC(=O)C1CCC1O + water, O -> O=C(O)C1CCC1O + methylamine, CN	reverse of the condensation of the acid with methylamine	6.3	6.0
ON=Cc1nc(Cl)n[nH]1 + hydrogen chloride, Cl -> ON=Cc1ncn[nH]1 + chlorine, ClCl	reverse of the chlorination of the aromatic ring	26.4	25.9
C=NO + Cc1ncn[nH]1 -> ON=Cc1ncn[nH]1 + methane, C	reverse of the exchange of groups with methane	-7.6	-4.7
ONCc1ncn[nH]1 -> ON=Cc1ncn[nH]1 + hydrogen, [H][H]	reverse of the hydrogenation of the C=N bond	13.2	5.1
O=[N+]([O-])c1n[nH]c(C=NO)n1 + water, O -> ON=Cc1ncn[nH]1 + nitric acid, O[N+](=O)[O-]	reverse of the nitration of the aromatic ring with nitric acid	21.2	20.0
NCC(O)CC(F)(F)F -> NCC(=O)CC(F)(F)F + hydrogen, [H][H]	reverse of the hydrogenation of the C=O bond	18.8	9.1
N#CC(O)(CN)CC(F)(F)F -> NCC(=O)CC(F)(F)F + hydrogen cyanide, C#N	reverse of the addition of hydrogen cyanide to the carbonyl group	13.3	0.8
NCC(CC(F)(F)F)=NO + water, O -> NCC(=O)CC(F)(F)F + hydroxylamine, NO	reverse of the oxime formation	12.0	9.9
NCC(O)(O)CC(F)(F)F -> NCC(=O)CC(F)(F)F + water, O	reverse of the hydration of the carbonyl group	9.7	-3.2
COC(C)(O)C1CCC1S -> CC(=O)C1CCC1S + methanol, CO	reverse of the addition of methanol to the carbonyl group	7.1	-6.4
CC(=NO)C1CCC1S + water, O -> CC(=O)C1CCC1S + hydroxylamine, NO	reverse of the oxime formation	10.7	9.3
CC1CCC1S + acetaldehyde, CC=O -> CC(=O)C1CCC1S + methane, C	reverse of the exchange of groups with methane	-9.2	-7.2
CCC(CS)C(C)=O -> CC(=O)C1CCC1S + hydrogen, [H][H]	reverse of the opening of the four-membered ring with hydrogen	31.8	24.5
CCCC(O)CO + hydrogen chloride, Cl -> CCCC(O)CCl + water, O	reverse of the exchange of chlorine for hydroxyl	-6.2	-6.6
CCCC(C)O + chloromethane, CCl -> CCCC(O)CCl + methane, C	reverse of the exchange of groups with methane	-5.7	-4.2
CCC(Cl)C(O)CCl + hydrogen chloride, Cl -> CCCC(O)CCl + chlorine, ClCl	reverse of the chlorination of a saturated carbon	30.5	29.6
C=C(O)CCC + hydrogen chloride, Cl -> CCCC(O)CCl	reverse of the loss of hydrogen chloride	-10.5	0.0
ClC12CNCC1CCOC2 + hydrogen chloride, Cl -> C1CC2CNCC2CO1 + chlorine, ClCl	reverse of the chlorination of a saturated carbon	33.9	33.4
ClC1NCC2CCOCC21 + hydrogen chloride, Cl -> C1CC2CNCC2CO1 + chlorine, ClCl	reverse of the chlorination of a saturated carbon	35.9	35.3
CCC(C)CC(Cl)N(C)C + hydrogen chloride, Cl -> CCC(C)CCN(C)C + chlorine, ClCl	reverse of the chlorination of a saturated carbon	36.2	35.7
ethane, CC + CCCCCN(C)C -> CCC(C)CCN(C)C + methane, C	reverse of the exchange of groups with methane	-3.7	-2.2
CCC(C)CC + trimethylamine, CN(C)C -> CCC(C)CCN(C)C + methane, C	reverse of the exchange of groups with methane	-4.0	-2.1
CCC(C)CCN(C)CCl + hydrogen chloride, Cl -> CCC(C)CCN(C)C + chlorine, ClCl	reverse of the chlorination of a saturated carbon	33.3	33.2